**Calculated deprotonation enthalpies (gas phase, 298.15 K, ±3 kJ/mol)**

OC(c1ncc[nH]1)c1csc2cnccc12:

ion formed,atom,deprotonation enthalpy (kJ/mol)
OC(c1ncc[n-]1)c1csc2cnccc12,N,1396
[O-]C(c1ncc[nH]1)c1csc2cnccc12,O,1454

OC(c1nccc2nnccc12)C1CCc2n[nH]nc21:

ion formed,atom,deprotonation enthalpy (kJ/mol)
OC(c1nccc2nnccc12)C1CCc2n[n-]nc21,N,1397
[O-]C(c1nccc2nnccc12)C1CCc2n[nH]nc21,O,1470

OC(c1ncon1)C1CCCCC1:

ion formed,atom,deprotonation enthalpy (kJ/mol)
[O-]C(c1ncon1)C1CCCCC1,O,1518